Calculated positions (bohr) and forces (hartree/bohr, ±0.00018), distorted molecules. Atoms in the order of the SMILES, hydrogens last

**N#CC/C=C/[C@H](O)C#N**

Energy above the relaxed shape: 0.4294 hartree

atom x y z Fx Fy Fz
N1 2.816 -5.249 3.063 0.5202 -0.6948 -0.0644
C2 1.733 -3.801 3.181 -0.4911 0.6669 0.0715
C3 0.161 -1.763 3.684 -0.1410 0.0609 0.0867
C4 -0.822 -0.240 1.698 0.0187 0.0493 -0.2066
C5 -0.223 -0.648 -1.142 0.0978 -0.0318 0.1171
C6 -0.077 1.416 -3.351 -0.1258 -0.1510 0.0269
O7 2.129 2.024 -3.955 0.1140 0.0494 -0.0378
C8 -2.009 3.085 -2.398 -0.1518 0.1553 -0.0284
N9 -3.843 4.715 -2.260 0.1409 -0.1264 -0.0001
H10 -2.151 -2.397 4.221 0.0630 -0.0093 -0.0018
H11 0.148 -0.377 5.552 0.0254 -0.0435 -0.0435
H12 -2.004 1.515 1.280 0.0043 -0.0228 0.0516
H13 2.329 -2.163 -1.100 -0.0745 0.0354 -0.0125
H14 -0.854 -0.351 -5.071 0.0124 0.0693 0.0384
H15 3.062 3.230 -2.941 -0.0127 -0.0069 0.0029

**C[Si](C)(C)C(=O)C[N+](=O)[O-]**

Energy above the relaxed shape: 0.1301 hartree

atom x y z Fx Fy Fz
C1 1.151 3.111 2.717 -0.0917 -0.0339 -0.0497
Si2 1.383 -0.065 0.896 -0.0253 -0.0116 0.0405
C3 2.318 -2.739 3.065 0.0110 -0.0363 0.0033
C4 3.074 -0.094 -1.992 -0.0802 0.1001 0.0069
C5 -1.968 -1.325 0.137 -0.0585 0.0282 0.0123
O6 -3.065 -2.595 1.694 0.0141 0.0001 -0.0161
C7 -4.143 -0.047 -2.010 -0.0725 -0.0936 0.0645
N8 -2.836 1.305 -3.756 0.0400 -0.0086 -0.0710
O9 -2.177 3.392 -3.119 0.0076 0.0369 0.0083
O10 -2.044 0.253 -5.728 -0.0133 0.0075 0.0190
H11 2.918 3.363 3.471 0.0433 0.0289 0.0097
H12 -0.049 4.430 1.348 0.0428 -0.0148 0.0325
H13 -0.147 2.674 4.303 0.0063 0.0028 -0.0063
H14 4.389 -2.475 3.537 -0.0198 -0.0066 -0.0037
H15 2.126 -4.781 1.999 0.0041 0.0526 0.0278
H16 1.257 -2.842 4.957 0.0135 0.0017 -0.0320
H17 4.846 0.076 -1.619 0.1179 0.0162 0.0180
H18 2.811 -1.586 -3.001 -0.0197 -0.0975 -0.0621
H19 2.383 1.550 -3.126 0.0098 -0.0104 0.0065
H20 -5.636 1.314 -0.867 0.0424 -0.0417 -0.0305
H21 -5.126 -2.249 -2.859 0.0282 0.0801 0.0223

**N[C@H]1CCC=C[C@@H]1[SiH3]**

Energy above the relaxed shape: 0.0364 hartree

atom x y z Fx Fy Fz
N1 3.327 2.298 1.031 -0.0002 -0.0006 -0.0004
C2 2.039 0.388 -0.505 0.0103 -0.0003 -0.0156
C3 1.720 -2.008 1.068 0.0171 0.0206 -0.0263
C4 0.166 -1.169 3.203 -0.0399 -0.1293 0.0695
C5 -2.255 -0.015 2.714 -0.0071 0.0326 -0.0189
C6 -2.518 1.232 0.533 -0.0114 0.0047 -0.0051
C7 -0.554 1.252 -1.516 0.0006 0.0003 0.0022
Si8 -1.695 -0.612 -4.327 0.0000 0.0002 0.0000
H9 2.134 2.949 2.380 0.0004 0.0005 0.0002
H10 3.772 3.807 -0.055 0.0001 0.0001 -0.0004
H11 3.293 -0.022 -2.093 0.0001 0.0024 -0.0014
H12 3.574 -2.681 1.655 -0.0015 0.0008 0.0023
H13 0.855 -3.471 -0.101 -0.0040 0.0014 0.0048
H14 -0.510 -3.322 4.220 0.0168 0.0516 -0.0219
H15 1.130 -0.539 4.833 0.0157 0.0200 0.0118
H16 -3.751 0.087 4.106 0.0044 -0.0028 0.0020
H17 -4.237 2.291 0.190 -0.0017 -0.0022 -0.0026
H18 -0.358 3.191 -2.222 0.0002 0.0000 -0.0002
H19 -4.154 0.398 -5.179 -0.0001 0.0000 0.0000
H20 -2.007 -3.310 -3.687 0.0000 0.0000 0.0000
H21 0.146 -0.385 -6.418 0.0001 -0.0001 0.0000

**CN(C)C=C=CCCC#N**

Energy above the relaxed shape: 0.0576 hartree

atom x y z Fx Fy Fz
C1 1.768 2.388 -2.979 -0.0251 -0.0217 0.0164
N2 3.262 0.388 -1.947 0.0231 -0.0263 -0.0089
C3 3.822 -1.641 -3.784 -0.0662 0.0099 -0.0187
C4 2.728 -0.522 0.494 -0.0250 0.0260 0.0181
C5 0.994 0.625 2.073 0.1483 -0.0995 -0.1350
C6 -0.466 1.567 3.558 -0.1064 0.0323 0.0796
C7 -3.092 0.528 3.986 -0.0464 0.0737 0.0326
C8 -3.975 -1.581 2.494 0.0458 -0.0926 -0.0321
C9 -4.042 -1.264 -0.270 0.0103 -0.0147 0.1301
N10 -4.362 -0.644 -2.244 -0.0154 0.0302 -0.1253
H11 1.795 3.903 -1.700 -0.0053 0.0210 0.0224
H12 2.582 3.127 -4.622 0.0120 0.0022 -0.0298
H13 -0.202 1.759 -3.278 0.0056 0.0061 -0.0033
H14 4.945 -3.001 -2.916 0.0219 -0.0237 0.0137
H15 1.879 -2.652 -4.356 0.0393 0.0186 0.0080
H16 4.715 -0.975 -5.551 -0.0043 0.0026 0.0133
H17 3.973 -2.145 1.052 -0.0183 0.0194 -0.0002
H18 0.068 3.108 4.688 0.0025 0.0221 0.0177
H19 -4.588 2.114 3.674 0.0278 -0.0167 0.0052
H20 -3.371 0.128 6.023 0.0054 -0.0027 -0.0094
H21 -2.460 -3.178 2.759 -0.0246 0.0223 -0.0041
H22 -5.708 -2.568 2.974 -0.0050 0.0114 0.0097

**COC(=O)CC(=O)/N=C/C(F)(F)F**

Energy above the relaxed shape: 0.0168 hartree

atom x y z Fx Fy Fz
C1 4.146 -2.208 -4.367 -0.0025 -0.0258 -0.0131
O2 4.061 -2.022 -1.731 -0.0031 -0.0003 0.0241
C3 1.767 -1.790 -0.723 -0.0305 -0.0040 -0.0035
O4 -0.220 -1.706 -1.926 0.0330 -0.0004 0.0144
C5 1.903 -1.750 2.157 -0.0170 0.0419 -0.0111
C6 -0.771 -1.234 3.303 0.0601 0.0528 -0.0596
O7 -1.950 -2.706 4.399 -0.0432 -0.0557 0.0433
N8 -1.523 1.303 2.935 -0.0452 0.0249 -0.0330
C9 -3.345 1.851 1.327 0.0599 -0.0428 0.0473
C10 -4.275 4.454 1.066 0.0299 0.0252 -0.0051
F11 -3.873 5.233 -1.339 -0.0098 -0.0025 0.0079
F12 -6.685 4.508 1.595 -0.0188 0.0066 -0.0012
F13 -3.053 6.104 2.556 -0.0090 -0.0082 -0.0046
H14 6.116 -2.354 -4.875 0.0016 0.0000 -0.0014
H15 3.066 -3.860 -5.034 0.0071 0.0043 0.0040
H16 3.279 -0.607 -5.153 -0.0081 0.0234 -0.0143
H17 3.296 -0.277 2.682 -0.0103 -0.0074 0.0003
H18 2.543 -3.493 2.811 0.0110 -0.0306 0.0107
H19 -4.196 0.405 0.173 -0.0052 -0.0012 -0.0052

**NC(=O)[C@H]1C[C@H]1/C=C/c1ccccc1**

Energy above the relaxed shape: 0.0140 hartree

atom x y z Fx Fy Fz
N1 -6.698 0.893 4.089 0.0004 -0.0009 -0.0006
C2 -5.599 -0.856 2.550 -0.0002 0.0005 0.0004
O3 -6.032 -0.938 0.292 0.0000 0.0000 -0.0001
C4 -3.866 -2.646 3.858 -0.0001 0.0003 0.0002
C5 -3.113 -5.003 2.484 -0.0001 -0.0008 0.0001
C6 -1.181 -2.963 2.817 0.0003 0.0002 0.0002
C7 -0.304 -1.457 0.651 0.0008 0.0001 0.0005
C8 2.030 -0.483 0.530 -0.0004 -0.0002 -0.0001
C9 3.064 1.031 -1.547 0.0024 0.0011 -0.0006
C10 1.598 1.862 -3.587 0.1215 0.0276 0.0047
C11 2.665 3.284 -5.512 0.0030 0.0002 0.0013
C12 5.221 3.920 -5.443 -0.0009 0.0002 -0.0008
C13 6.693 3.119 -3.424 0.0005 0.0001 0.0001
C14 5.620 1.691 -1.497 0.0003 -0.0003 0.0006
H15 -7.680 2.286 3.257 -0.0003 0.0004 -0.0003
H16 -6.058 1.167 5.848 0.0002 0.0001 0.0006
H17 -4.033 -2.733 5.892 0.0000 -0.0001 -0.0001
H18 -2.912 -6.713 3.577 0.0000 0.0003 -0.0003
H19 -3.916 -5.202 0.618 0.0001 0.0001 0.0001
H20 0.223 -3.276 4.271 -0.0003 0.0000 -0.0004
H21 -1.651 -1.169 -0.859 -0.0004 0.0003 -0.0005
H22 3.321 -0.838 2.086 -0.0001 0.0000 -0.0001
H23 -0.154 1.462 -3.655 -0.1263 -0.0291 -0.0048
H24 1.501 3.909 -7.070 -0.0003 0.0000 -0.0002
H25 6.043 5.031 -6.945 0.0002 0.0000 0.0001
H26 8.677 3.603 -3.346 -0.0002 -0.0001 0.0000
H27 6.777 1.070 0.072 0.0001 0.0000 0.0000

**CN(C)C[C@H](C=O)CC(=O)O**

Energy above the relaxed shape: 0.1462 hartree

atom x y z Fx Fy Fz
C1 0.346 -3.458 -2.648 -0.0007 0.0001 -0.0011
N2 1.384 -2.661 -0.236 -0.0002 0.0003 0.0008
C3 3.573 -4.196 0.392 -0.0003 -0.0004 -0.0003
C4 2.085 -0.006 -0.257 -0.0016 -0.0011 0.0042
C5 -0.201 1.761 -0.376 -0.0083 0.0064 -0.0082
C6 0.753 4.443 -0.530 -0.0026 0.0025 0.0018
O7 0.401 6.021 1.078 0.0012 -0.0017 0.0003
C8 -1.959 1.395 1.853 0.1001 -0.0596 0.0402
C9 -4.188 2.505 2.080 -0.1236 0.1270 -0.2965
O10 -5.208 3.555 -0.492 0.0518 -0.0497 0.1120
O11 -5.742 2.917 3.655 -0.0555 -0.0074 0.1562
H12 -1.391 -2.440 -3.066 0.0002 -0.0001 0.0000
H13 1.682 -3.153 -4.214 0.0000 -0.0001 0.0001
H14 -0.104 -5.462 -2.560 0.0001 0.0000 0.0000
H15 3.022 -6.177 0.471 0.0001 0.0002 -0.0001
H16 4.298 -3.648 2.235 0.0003 0.0001 0.0005
H17 5.102 -3.998 -1.005 -0.0001 -0.0001 0.0001
H18 3.369 0.419 -1.844 -0.0009 0.0009 0.0000
H19 3.123 0.381 1.486 0.0006 -0.0004 0.0001
H20 -1.231 1.431 -2.135 -0.0016 0.0011 0.0021
H21 1.868 4.898 -2.233 -0.0003 -0.0007 -0.0001
H22 -1.093 2.060 3.598 0.0220 -0.0104 0.0074
H23 -2.360 -0.614 2.094 0.0092 -0.0075 0.0036
H24 -7.296 3.778 3.242 0.0101 0.0004 -0.0232

**C[C@H](C[S@](C)=O)OC(=O)CC#N**

Energy above the relaxed shape: 0.0135 hartree

atom x y z Fx Fy Fz
C1 -1.371 3.495 3.204 -0.0009 0.0005 0.0002
C2 -0.080 1.190 2.120 -0.0004 -0.0003 0.0001
C3 1.815 1.894 0.081 0.0000 0.0005 -0.0007
S4 3.447 -0.814 -1.240 -0.0009 -0.0005 -0.0016
C5 5.392 0.991 -3.351 -0.0751 -0.0671 -0.0629
O6 1.604 -2.174 -2.864 -0.0004 -0.0005 0.0005
O7 -2.023 -0.335 0.977 0.0003 -0.0001 -0.0001
C8 -1.777 -2.845 1.207 0.0000 -0.0003 0.0002
O9 -0.287 -3.901 2.553 -0.0001 0.0003 -0.0002
C10 -3.559 -4.221 -0.550 -0.0001 -0.0006 0.0003
C11 -6.000 -2.982 -0.885 -0.0003 0.0001 -0.0001
N12 -7.954 -2.044 -1.146 0.0002 0.0000 0.0001
H13 0.014 4.747 4.071 0.0001 -0.0001 0.0001
H14 -2.363 4.525 1.723 0.0002 -0.0002 0.0002
H15 -2.737 2.931 4.634 0.0005 0.0001 -0.0004
H16 0.827 0.081 3.595 0.0002 -0.0001 0.0002
H17 3.261 3.133 0.877 0.0001 0.0000 0.0000
H18 0.863 2.843 -1.487 0.0002 -0.0002 0.0003
H19 4.188 2.138 -4.559 -0.0010 -0.0015 -0.0008
H20 6.542 2.014 -2.396 0.0786 0.0705 0.0659
H21 6.437 -0.368 -4.480 -0.0016 -0.0010 -0.0009
H22 -2.575 -4.302 -2.361 0.0000 0.0000 0.0000
H23 -3.822 -6.134 0.149 0.0001 0.0005 -0.0002